Computed reaction thermochemistry (isolated molecules, 298.15 K, ±0.03 eV)

reaction                                                                          ΔH (eV)  Gibbs energy of reaction (eV)
CC(=O)NC1CCC(C2CC2)CC1N + methane (C) -> ethane (CC) + NC1CC(C2CC2)CCC1NC=O       0.469    0.447
CC(=O)NC1CCC(C2CC2)CC1N + hydrogen ([H][H]) -> CCCC1CCC(NC(C)=O)C(N)C1            -1.469   -1.156
CC(=O)NC1CCC(C2CC2)CC1N + hydrogen ([H][H]) -> CC(=O)NC1CCC(C(C)C)CC1N            -1.510   -1.180
CC(=O)NC1CCC(C2CC2)CC1N + water (O) -> acetic acid (CC(=O)O) + NC1CCC(C2CC2)CC1N  0.276    0.207